Vibrations of C=CC/C(C=C)=N\O, C6H9NO (calculated, gas phase, harmonic)

Frequencies (harmonic, cm-1): 50, 85, 121, 191, 265, 312, 319, 425, 440, 494, 538, 595, 630, 725, 863, 914, 930, 935, 962, 985, 1020, 1024, 1039, 1128, 1227, 1296, 1310, 1320, 1345, 1392, 1457, 1467, 1493, 1653, 1680, 1694, 3068, 3119, 3142, 3162, 3168, 3183, 3236, 3252, 3843
Zero-point energy: 368 kJ/mol
Entropy at 298.15 K (vibrations below 60 cm^-1 counted as 60): 384.4 J/(mol K)
Rotational constants (GHz): 2.241, 1.864, 1.096